## Conformers, computed (isolated molecules, atoms numbered as in the SMILES, hydrogens last, from a machine-learned potential, ±0.1 kcal/mol)

### NC(=O)c1cccc(/C=N/O)c1

{"conformer": "1", "shape": "H13-N1-C2-O3 -163°; N1-C2-C4-C5 -163°; C7-C8-C9-N10 178°; C9-N10-O11-H19 -180°", "delta_e_kcal_per_mol": 0.00}
{"conformer": "2", "shape": "H13-N1-C2-O3 -160°; N1-C2-C4-C5 20°; C7-C8-C9-N10 -1°; C9-N10-O11-H19 -180°", "delta_e_kcal_per_mol": 0.17}
{"conformer": "3", "shape": "H13-N1-C2-O3 10°; N1-C2-C4-C5 160°; C7-C8-C9-N10 -1°; C9-N10-O11-H19 -180°", "delta_e_kcal_per_mol": 0.41}
{"conformer": "4", "shape": "H13-N1-C2-O3 -159°; N1-C2-C4-C5 23°; C7-C8-C9-N10 -180°; C9-N10-O11-H19 179°", "delta_e_kcal_per_mol": 0.82}

### NC(=O)c1cccc(/C=N\O)c1

{"conformer": "1", "shape": "H13-N1-C2-O3 163°; N1-C2-C4-C5 166°; C7-C8-C9-N10 -175°; C9-N10-O11-H19 180°", "delta_e_kcal_per_mol": 0.00}
{"conformer": "2", "shape": "H13-N1-C2-O3 9°; N1-C2-C4-C5 -17°; C7-C8-C9-N10 1°; C9-N10-O11-H19 180°", "delta_e_kcal_per_mol": 0.38}
{"conformer": "3", "shape": "H13-N1-C2-O3 -9°; N1-C2-C4-C5 -162°; C7-C8-C9-N10 5°; C9-N10-O11-H19 180°", "delta_e_kcal_per_mol": 0.57}
{"conformer": "4", "shape": "H13-N1-C2-O3 -159°; N1-C2-C4-C5 22°; C7-C8-C9-N10 -177°; C9-N10-O11-H19 -180°", "delta_e_kcal_per_mol": 1.03}